**Isomers of C16H16O, computed (isolated molecules, 298.15 K, ±0.7 kcal/mol)**

isomer	enthalpy above the lowest of these (kcal/mol)
CCCC(=O)c1cccc(-c2ccccc2)c1	0.0
O=CC(Cc1ccccc1)Cc1ccccc1	10.4
O=Cc1cccc(CCCc2ccccc2)c1	6.0
c1ccc([C@@H]2CO[C@@H](c3ccccc3)C2)cc1	12.9